Reaction thermochemistry, calculated (isolated molecules, 298.15 K, ±0.7 kcal/mol)

{"reaction": "O=C(O)c1cc(C2CC2)ccn1 ⇌ (4-pyridyl)cyclopropane, c1cc(C2CC2)ccn1 + carbon dioxide, O=C=O", "delta_h_kcal_per_mol": -1.8}
{"reaction": "O=C(O)c1cc(C2CC2)ccn1 + chlorine, ClCl ⇌ O=C(O)c1nccc(C2CC2)c1Cl + hydrogen chloride, Cl", "delta_h_kcal_per_mol": -21.6}
{"reaction": "O=C(O)c1cc(C2CC2)ccn1 + nitric acid, O[N+](=O)[O-] ⇌ O=C(O)c1cc(C2CC2)cc([N+](=O)[O-])n1 + water, O", "delta_h_kcal_per_mol": -27.3}
{"reaction": "O=C(O)c1cc(C2CC2)ccn1 + hydrogen, [H][H] ⇌ CC(C)c1ccnc(C(=O)O)c1", "delta_h_kcal_per_mol": -36.1}
{"reaction": "O=C(O)c1cc(C2CC2)ccn1 + chlorine, ClCl ⇌ O=C(O)c1cc(C2CC2Cl)ccn1 + hydrogen chloride, Cl", "delta_h_kcal_per_mol": -27.1}
{"reaction": "O=C(O)c1cc(C2CC2)ccn1 + chlorine, ClCl ⇌ O=C(O)c1cc(C2(Cl)CC2)ccn1 + hydrogen chloride, Cl", "delta_h_kcal_per_mol": -25.8}
{"reaction": "O=C(O)c1cc(C2CC2)ccn1 + methanol, CO ⇌ COC(=O)c1cc(C2CC2)ccn1 + water, O", "delta_h_kcal_per_mol": -1.0}
{"reaction": "O=C(O)c1cc(C2CC2)ccn1 + chlorine, ClCl ⇌ O=C(O)c1cc(C2CC2)c(Cl)cn1 + hydrogen chloride, Cl", "delta_h_kcal_per_mol": -27.6}
{"reaction": "C=CC(=C)c1ccc(Cl)cc1 + water, O ⇌ C=C(c1ccc(Cl)cc1)C(C)O", "delta_h_kcal_per_mol": -9.5}
{"reaction": "C=CC(=C)c1ccc(Cl)cc1 + chlorine, ClCl ⇌ C=CC(=C)c1ccc(Cl)cc1Cl + hydrogen chloride, Cl", "delta_h_kcal_per_mol": -28.6}
{"reaction": "C=CC(=C)c1ccc(Cl)cc1 + methane, C ⇌ ethylene, C=C + C=C(C)c1ccc(Cl)cc1", "delta_h_kcal_per_mol": 6.6}
{"reaction": "C=CC(=C)c1ccc(Cl)cc1 + water, O ⇌ C=CC(CO)c1ccc(Cl)cc1", "delta_h_kcal_per_mol": -4.1}
{"reaction": "C=CC(=C)c1ccc(Cl)cc1 + ethylene, C=C ⇌ Clc1ccc(C2=CCCCC2)cc1", "delta_h_kcal_per_mol": -42.3}
{"reaction": "C=CC(=C)c1ccc(Cl)cc1 + chlorine, ClCl ⇌ C=CC(=C)c1ccc(Cl)c(Cl)c1 + hydrogen chloride, Cl", "delta_h_kcal_per_mol": -27.2}
{"reaction": "C=CC(=C)c1ccc(Cl)cc1 + hydrogen chloride, Cl ⇌ C=CC(CCl)c1ccc(Cl)cc1", "delta_h_kcal_per_mol": -8.7}
{"reaction": "C=CC(=C)c1ccc(Cl)cc1 + 1,3-butadiene, C=CC=C ⇌ C=C(c1ccc(Cl)cc1)C1CC=CCC1", "delta_h_kcal_per_mol": -37.3}
{"reaction": "CSCOC(=O)O + methylamine, CN ⇌ CNC(=O)OCSC + water, O", "delta_h_kcal_per_mol": -9.1}
{"reaction": "CSCOC(=O)O + methanol, CO ⇌ COC(=O)OCSC + water, O", "delta_h_kcal_per_mol": -4.7}
{"reaction": "CSCOC(=O)O + hydrogen peroxide, OO ⇌ CS(=O)COC(=O)O + water, O", "delta_h_kcal_per_mol": -49.1}
{"reaction": "CSCOC(=O)O + chlorine, ClCl ⇌ O=C(O)OCSCCl + hydrogen chloride, Cl", "delta_h_kcal_per_mol": -26.9}
{"reaction": "CSCOC(=O)O + chlorine, ClCl ⇌ CSC(Cl)OC(=O)O + hydrogen chloride, Cl", "delta_h_kcal_per_mol": -27.8}
{"reaction": "CSCOC(=O)O + water, O ⇌ CSCO + O=C(O)O", "delta_h_kcal_per_mol": 1.0}
{"reaction": "C=CC=C(C#N)C(=O)N(C)C + bromine, BrBr ⇌ C=CC(Br)C(Br)(C#N)C(=O)N(C)C", "delta_h_kcal_per_mol": -12.6}
{"reaction": "C=CC=C(C#N)C(=O)N(C)C + hydrogen bromide, Br ⇌ C=CC(Br)C(C#N)C(=O)N(C)C", "delta_h_kcal_per_mol": -7.4}
{"reaction": "C=CC=C(C#N)C(=O)N(C)C + hydrogen bromide, Br ⇌ C=CCC(Br)(C#N)C(=O)N(C)C", "delta_h_kcal_per_mol": -3.4}
{"reaction": "C=CC=C(C#N)C(=O)N(C)C + hydrogen, [H][H] ⇌ CCC=C(C#N)C(=O)N(C)C", "delta_h_kcal_per_mol": -26.6}
{"reaction": "C=CC=C(C#N)C(=O)N(C)C + hydrogen, [H][H] ⇌ C=CCC(C#N)C(=O)N(C)C", "delta_h_kcal_per_mol": -22.1}
{"reaction": "C=CC=C(C#N)C(=O)N(C)C + water, O ⇌ C=CCC(O)(C#N)C(=O)N(C)C", "delta_h_kcal_per_mol": -3.5}
{"reaction": "C=CC=C(C#N)C(=O)N(C)C + 1,3-butadiene, C=CC=C ⇌ CN(C)C(=O)C(C#N)=CC1CC=CCC1", "delta_h_kcal_per_mol": -36.1}
{"reaction": "C=CC=C(C#N)C(=O)N(C)C + ethylene, C=C ⇌ CN(C)C(=O)C1(C#N)C=CCCC1", "delta_h_kcal_per_mol": -34.7}